## Reaction energies, calculated (isolated molecules, 298.15 K, from a machine-learned potential, ±0.7 kcal/mol)

| reaction | heat of reaction (kcal/mol) |
| --- | --- |
| FC(F)(F)c1ccnc(S)n1 + nitric acid (O[N+](=O)[O-]) = O=[N+]([O-])c1cc(C(F)(F)F)nc(S)n1 + water (O) | -23.6 |
| FC(F)(F)c1nccc(Br)n1 + chlorine (ClCl) = FC(F)(F)c1nc(Cl)cc(Br)n1 + hydrogen chloride (Cl) | -29.1 |
| Fc1nccc(-c2ccccc2)n1 + chlorine (ClCl) = Fc1nccc(-c2ccc(Cl)cc2)n1 + hydrogen chloride (Cl) | -29.2 |
| Fc1nccc(Br)n1 + nitric acid (O[N+](=O)[O-]) = O=[N+]([O-])c1cc(Br)nc(F)n1 + water (O) | -23.5 |
| Fc1nccc(C(F)(F)F)n1 + chlorine (ClCl) = Fc1ncc(Cl)c(C(F)(F)F)n1 + hydrogen chloride (Cl) | -22.9 |
| Fc1nccc(Cc2ccccc2)n1 + chlorine (ClCl) = Fc1nccc(Cc2cccc(Cl)c2)n1 + hydrogen chloride (Cl) | -29.6 |
| Fc1nccc(Cl)n1 + nitric acid (O[N+](=O)[O-]) = O=[N+]([O-])c1cc(Cl)nc(F)n1 + water (O) | -23.5 |
| N#Cc1ccnc(Br)n1 + chlorine (ClCl) = N#Cc1cc(Cl)nc(Br)n1 + hydrogen chloride (Cl) | -29.1 |
| N#Cc1ccnc(C#N)n1 + chlorine (ClCl) = N#Cc1ncc(Cl)c(C#N)n1 + hydrogen chloride (Cl) | -25.3 |
| N#Cc1ccnc(C(=O)O)n1 + methane (C) = Cc1nccc(C#N)n1 + formic acid (O=CO) | -0.3 |
| N#Cc1ccnc(C(F)(F)F)n1 + methane (C) = Cc1nccc(C#N)n1 + fluoroform (FC(F)F) | -3.5 |